Geometry and vibrations (computed, gas phase, Å, at the energy minimum)

CN[C@]1([P@@](C)CSc2nncc3c2OCC3)N[C@H]([N+](=O)[O-])CCS1, C13H20N5O3PS2:

44
CN[C@]1([P@@](C)CSc2nncc3c2OCC3)N[C@H]([N+](=O)[O-])CCS1 C13H20N5O3PS2
H 2.6848 1.7127 0.8173
H 2.6100 2.7899 -1.4833
H 2.9925 -5.2542 3.3265
O 2.6954 -3.4923 2.3080
C -0.1311 1.7082 -1.1293
H -2.9378 0.7623 0.4380
N -0.5428 2.0151 -2.4898
H 1.0849 1.1864 1.3436
C 0.8965 -5.0597 2.6366
H 0.6125 -5.1969 3.6800
C 1.5216 -2.9143 1.9984
C -2.4362 2.8542 0.4422
C -0.8167 -3.1767 1.8295
C -1.5665 3.8740 -0.2699
H -1.1710 0.0865 -2.9577
H -2.0652 2.7150 1.4595
N -3.3206 1.4736 -1.4672
S 0.1625 3.3334 -0.3074
N 0.1302 -1.1422 1.2993
H -3.4616 3.2142 0.4975
C 1.3530 -1.5905 1.5777
C -2.4226 1.4771 -0.2017
C 2.4209 -4.9133 2.4703
H 3.6267 1.3537 -1.7410
P 1.4389 0.6467 -1.0390
H 0.3857 0.4964 -3.6968
S 2.7408 -0.5433 1.4333
H -1.7364 -3.7394 1.9067
C 1.9427 0.9189 0.7322
N -0.9521 -1.9189 1.4200
O -3.9517 2.4853 -1.7338
N -1.1578 0.9161 -0.5150
C 2.6286 1.7724 -1.8722
H -1.1189 1.2066 -4.3174
H -1.5677 4.8204 0.2679
C 0.4257 -3.7241 2.1291
H 2.7747 -5.4114 1.5693
O -3.3800 0.4298 -2.0884
H -0.8314 0.2327 0.1571
H 0.5071 -5.8977 2.0637
H 0.0271 2.7679 -2.8503
C -0.5984 0.8867 -3.4171
H 2.4184 1.7919 -2.9412
H -1.9146 4.0468 -1.2851

Frequencies (harmonic, cm-1): 21, 30, 39, 59, 60, 79, 90, 101, 110, 128, 148, 151, 162, 184, 195, 200, 208, 222, 228, 237, 269, 274, 282, 320, 341, 353, 376, 399, 406, 422, 451, 470, 479, 509, 527, 571, 586, 588, 620, 630, 650, 677, 695, 707, 721, 748, 765, 771, 772, 824, 845, 849, 866, 881, 888, 910, 919, 923, 931, 954, 969, 994, 1013, 1021, 1037, 1076, 1080, 1084, 1139, 1140, 1161, 1179, 1195, 1205, 1208, 1216, 1221, 1226, 1243, 1258, 1292, 1313, 1316, 1321, 1339, 1357, 1390, 1391, 1392, 1402, 1409, 1449, 1460, 1466, 1471, 1474, 1476, 1478, 1494, 1507, 1518, 1529, 1569, 1592, 1610, 1638, 2997, 3030, 3051, 3064, 3068, 3075, 3077, 3098, 3100, 3116, 3119, 3120, 3124, 3137, 3142, 3155, 3156, 3197, 3498, 3548
Zero-point energy: 903.2 kJ/mol
Entropy at 298.15 K (vibrations below 60 cm^-1 counted as 60): 689.4 J/(mol K)
Rotational constants (GHz): 0.344, 0.124, 0.106

CN[C@]1([P@@](C)CSc2nncc3c2OCC3)N[C@@H]([N+](=O)[O-])CCS1, C13H20N5O3PS2:

44
CN[C@]1([P@@](C)CSc2nncc3c2OCC3)N[C@@H]([N+](=O)[O-])CCS1 C13H20N5O3PS2
H 3.9245 1.2342 1.3026
H -3.9084 -0.7774 1.9124
H 0.0288 4.2322 -1.4083
C -2.9465 -0.5395 -0.0390
C 0.7441 3.5206 -0.9902
N -0.9180 -4.4042 1.3516
N -0.9082 2.8675 0.7107
P 2.7911 -0.6101 0.2026
H 1.8136 -1.8888 2.0146
H 0.1625 -0.5185 -1.2035
S 2.8914 1.8225 -1.4904
H 4.0251 -0.2537 2.2427
H -3.3027 -0.6945 -1.0566
H -4.7753 -1.5641 0.5910
C -2.9221 -2.5396 1.1886
N -2.1147 -4.6811 1.8600
H 2.0314 -0.0053 -3.4062
C -0.0058 2.3492 -0.3756
H 2.5406 0.7031 2.2938
S 0.9287 -2.9777 0.0633
H 1.3212 4.0221 -0.2123
C -1.6893 -2.2856 0.6344
O -0.3722 3.2681 1.7307
C 1.7045 0.6613 -0.6955
H -0.6590 1.8756 -1.0984
H 1.0920 2.5513 -2.8941
H 0.6902 -1.1549 -3.3519
H 0.5866 -0.8746 1.2134
H 1.3990 1.8067 0.9534
H 2.1586 -1.4640 -2.4162
H 2.2432 3.8366 -2.5133
O -2.1124 2.8684 0.4985
C 1.4352 -1.5408 1.0536
O -1.5939 -1.0873 0.0241
N 0.8366 0.0653 -1.6898
C -3.0921 -3.7683 1.8009
C 1.6668 3.0149 -2.0928
N 0.8341 1.3488 0.2470
C -3.7878 -1.3275 0.9793
C -0.6756 -3.2358 0.7482
H -2.8736 0.5228 0.1701
C 1.4753 -0.6847 -2.7644
C 3.3577 0.3719 1.6515
H -4.0251 -4.0654 2.2596

Frequencies (harmonic, cm-1): 20, 33, 40, 54, 63, 68, 88, 96, 114, 118, 130, 143, 154, 170, 193, 202, 212, 221, 233, 248, 256, 267, 274, 290, 304, 319, 351, 366, 399, 419, 452, 473, 495, 517, 557, 573, 588, 621, 623, 687, 693, 712, 723, 742, 745, 767, 777, 780, 811, 828, 853, 864, 881, 889, 906, 908, 923, 932, 946, 969, 975, 1011, 1016, 1025, 1073, 1079, 1086, 1104, 1122, 1155, 1156, 1163, 1180, 1191, 1196, 1203, 1210, 1217, 1245, 1251, 1294, 1296, 1305, 1320, 1324, 1345, 1356, 1390, 1396, 1418, 1440, 1457, 1468, 1472, 1472, 1474, 1486, 1490, 1493, 1499, 1508, 1528, 1533, 1596, 1611, 1625, 3017, 3028, 3041, 3044, 3061, 3064, 3071, 3099, 3100, 3112, 3116, 3122, 3122, 3131, 3137, 3158, 3168, 3193, 3490, 3519
Zero-point energy: 903.9 kJ/mol
Entropy at 298.15 K (vibrations below 60 cm^-1 counted as 60): 693.6 J/(mol K)
Rotational constants (GHz): 0.295, 0.153, 0.120